Calculated conformers of COC(=O)C1(C#Cc2ncco2)C[C@@H]2CC[C@H]2C1 (gas phase, atoms numbered as in the SMILES, hydrogens last, ±0.1 kcal/mol):

conformer	shape	energy above the lowest (kcal/mol)
1	C1-O2-C3-O4 1°; O2-C3-C5-C6 48°	0.00
2	C1-O2-C3-O4 0°; O2-C3-C5-C6 43°	0.06
3	C1-O2-C3-O4 1°; O2-C3-C5-C6 47°	0.10
4	C1-O2-C3-O4 0°; O2-C3-C5-C6 -170°	1.07
5	C1-O2-C3-O4 0°; O2-C3-C5-C6 -172°	1.07